Reaction enthalpies from bond strengths, calculated (gas phase, 298.15 K, bond dissociation enthalpies in kJ/mol, ±1.9 kJ/mol)

C=CCC#CCC(N)=O + Br -> C=CBr + CC#CCC(N)=O; broken C-C in C=CCC#CCC(N)=O 374.4, Br-H in Br 364.7; formed C-Br in C=CBr 333.9, C-H in CC#CCC(N)=O 381.7; ΔH 739.1 - 715.6 = 23.5 kJ/mol

N#CCC1CO1 + [H][H] -> CC#N + C1CO1; broken C-C in N#CCC1CO1 369.5, H-H in [H][H] 435.4; formed C-H in CC#N 403.1, C-H in C1CO1 434.8; ΔH 804.9 - 837.9 = -33.0 kJ/mol